Bond lengths and angles, calculated (isolated molecules, atoms numbered as in the SMILES, hydrogens last)

Fc1ccc(C(F)(F)F)s1:

bond,length (Å)
F1-C2,1.325
C2:C3,1.357
C3:C4,1.423
C4:C5,1.362
C5-C6,1.488
C6-F7,1.339
C6-F8,1.339
C6-F9,1.334
C5:S10,1.723
S10:C2,1.719

angle,value (degrees)
F1-C2-C3,126.6
F1-C2-S10,118.8
C3-C2-S10,114.5
C2-C3-C4,110.4
C3-C4-C5,112.8
C4-C5-C6,126.7
C4-C5-S10,112.7
C6-C5-S10,120.6
C5-C6-F7,112.1
C5-C6-F8,112.1
C5-C6-F9,110.7
F7-C6-F8,106.5
F7-C6-F9,107.6
F8-C6-F9,107.6

CS[C@@H]1CO[C@@H](N(C)C)C1:

bond,length (Å)
C1-S2,1.802
S2-C3,1.798
C3-C4,1.523
C4-O5,1.416
O5-C6,1.446
C6-N7,1.431
N7-C8,1.454
N7-C9,1.456
C6-C10,1.537
C10-C3,1.526

angle,value (degrees)
C1-S2-C3,99.4
S2-C3-C4,115.5
S2-C3-C10,111.4
C4-C3-C10,100.8
C3-C4-O5,104.6
C4-O5-C6,109.1
O5-C6-N7,111.5
O5-C6-C10,105.7
N7-C6-C10,114.3
C6-N7-C8,114.1
C6-N7-C9,111.5
C8-N7-C9,110.5
C6-C10-C3,104.2

C=CCC(=S)c1ccc(Cl)cc1:

bond,length (Å)
C1=C2,1.331
C2-C3,1.505
C3-C4,1.515
C4=S5,1.633
C4-C6,1.476
C6:C7,1.400
C7:C8,1.388
C8:C9,1.387
C9-Cl10,1.727
C9:C11,1.391
C11:C12,1.384
C12:C6,1.401

angle,value (degrees)
C1-C2-C3,124.3
C2-C3-C4,111.4
C3-C4-S5,119.2
C3-C4-C6,118.1
S5-C4-C6,122.7
C4-C6-C7,121.0
C4-C6-C12,120.7
C7-C6-C12,118.4
C6-C7-C8,121.1
C7-C8-C9,119.2
C8-C9-Cl10,119.5
C8-C9-C11,121.0
Cl10-C9-C11,119.5
C9-C11-C12,119.2

NN[C@@]1(CCCc2cc3c(nn2)CCC3)CCC[C@@H]2CNCN[C@@H]21:

bond,length (Å)
N1-N2,1.431
N2-C3,1.474
C3-C4,1.539
C4-C5,1.524
C5-C6,1.530
C6-C7,1.499
C7:C8,1.407
C8:C9,1.369
C9:C10,1.402
C10:N11,1.319
N11:N12,1.343
C10-C13,1.504
C13-C14,1.539
C14-C15,1.543
C3-C16,1.536
C16-C17,1.527
C17-C18,1.524
C18-C19,1.526
C19-C20,1.533
C20-N21,1.458
N21-C22,1.453
C22-N23,1.457
N23-C24,1.468
C24-C3,1.552
N12:C7,1.332
C24-C19,1.541
C15-C9,1.502

angle,value (degrees)
N1-N2-C3,116.6
N2-C3-C4,103.9
N2-C3-C16,110.4
N2-C3-C24,113.5
C4-C3-C16,107.4
C4-C3-C24,110.6
C16-C3-C24,110.7
C3-C4-C5,116.3
C4-C5-C6,111.0
C5-C6-C7,111.7
C6-C7-C8,120.6
C6-C7-N12,116.2
C8-C7-N12,123.1
C7-C8-C9,116.6